# Calculated conformers (gas phase, atoms numbered as in the SMILES, hydrogens last, ±0.004 eV)

## C[C@@H]1CCC[C@@H](C=O)C1

| conformer | shape | ΔE (eV) |
| --- | --- | --- |
| 1 | C5-C6-C7-O8 -8°; C1 on C2 equatorial; C7 on C6 axial | 0.000 |
| 2 | C5-C6-C7-O8 1°; C1 on C2 axial; C7 on C6 equatorial | 0.055 |
| 3 | C5-C6-C7-O8 125° | 0.231 |
| 4 | C5-C6-C7-O8 118° | 0.240 |
| 5 | C5-C6-C7-O8 -112° | 0.271 |

## C[C@@H]1CCC[C@H](C=O)C1

| conformer | shape | ΔE (eV) |
| --- | --- | --- |
| 1 | C5-C6-C7-O8 -125°; C1 on C2 equatorial; C7 on C6 equatorial | 0.000 |
| 2 | C5-C6-C7-O8 1° | 0.249 |
| 3 | C5-C6-C7-O8 2° | 0.283 |
| 4 | C5-C6-C7-O8 126° | 0.287 |
| 5 | C5-C6-C7-O8 6° | 0.318 |

## C[C@@H]1CCC[C@@H](CN)C1

| conformer | shape | ΔE (eV) |
| --- | --- | --- |
| 1 | C5-C6-C7-N8 -62°; C6-C7-N8-H23 -55°; C1 on C2 axial; C7 on C6 equatorial | 0.000 |
| 2 | C5-C6-C7-N8 -174°; C6-C7-N8-H23 -62°; C1 on C2 axial; C7 on C6 equatorial | 0.001 |
| 3 | C5-C6-C7-N8 -174°; C6-C7-N8-H23 171°; C1 on C2 axial; C7 on C6 equatorial | 0.003 |
| 4 | C5-C6-C7-N8 -66°; C6-C7-N8-H23 175° | 0.186 |
| 5 | C5-C6-C7-N8 -58°; C6-C7-N8-H23 67° | 0.192 |

## C[C@@H]1CCC[C@H](CN)C1

| conformer | shape | ΔE (eV) |
| --- | --- | --- |
| 1 | C5-C6-C7-N8 175°; C6-C7-N8-H23 -55°; C1 on C2 equatorial; C7 on C6 equatorial | 0.000 |
| 2 | C5-C6-C7-N8 62°; C6-C7-N8-H23 -63°; C1 on C2 equatorial; C7 on C6 equatorial | 0.000 |
| 3 | C5-C6-C7-N8 63°; C6-C7-N8-H23 -72°; C1 on C2 equatorial; C7 on C6 equatorial | 0.001 |
| 4 | C5-C6-C7-N8 174°; C6-C7-N8-H23 -171°; C1 on C2 equatorial; C7 on C6 equatorial | 0.001 |
| 5 | C5-C6-C7-N8 69°; C6-C7-N8-H23 69°; C1 on C2 axial; C7 on C6 axial | 0.201 |